**Calculated bond strengths (isolated molecules, 298.15 K, from a machine-learned potential, ±2 kJ/mol)**

**C#CCNC(=S)NC(C)(C)C**

| bond | radicals formed | bond dissociation enthalpy (kJ/mol) |
| --- | --- | --- |
| C-C | [C]#C + [CH2]NC(=S)NC(C)(C)C | 478.6 |
| C-N | C#C[CH2] + CC(C)(C)NC([NH])=S | 271.4 |
| C-N | C#CC[NH] + CC(C)(C)N[C]=S | 363.3 |
| C-N | C#CCN[C]=S + CC(C)(C)[NH] | 366.3 |
| C-N | C#CCNC([NH])=S + tert-butyl radical, C[C](C)C | 322.1 |
| C-C | C#CCNC(=S)N[C](C)C + methyl radical, [CH3] | 339.1 |
| C-H | [C]#CCNC(=S)NC(C)(C)C + hydrogen atom, [H] | 558.7 |
| C-H | C#C[CH]NC(=S)NC(C)(C)C + hydrogen atom, [H] | 342.3 |
| N-H | C#CC[N]C(=S)NC(C)(C)C + hydrogen atom, [H] | 403.8 |
| N-H | C#CCNC(=S)[N]C(C)(C)C + hydrogen atom, [H] | 407.7 |
| C-H | C#CCNC(=S)NC([CH2])(C)C + hydrogen atom, [H] | 417.5 |

**C#CCC(O)C(O)CC(=C)C**

| bond | radicals formed | bond dissociation enthalpy (kJ/mol) |
| --- | --- | --- |
| C-C | [C]#C + [CH2]C(O)C(O)CC(=C)C | 529.0 |
| C-C | C#C[CH2] + C=C(C)CC(O)[CH]O | 327.5 |
| C-O | C#CC[CH]C(O)CC(=C)C + hydroxyl radical, [OH] | 414.2 |
| C-C | C#CC[CH]O + C=C(C)C[CH]O | 356.3 |
| C-O | C#CCC(O)[CH]CC(=C)C + hydroxyl radical, [OH] | 413.0 |
| C-C | C#CCC(O)[CH]O + [CH2]C(=C)C | 311.7 |
| C-C | C#CCC(O)C([CH2])O + C=[C]C | 420.6 |
| C-C | C#CCC(O)C(O)C[C]=C + methyl radical, [CH3] | 417.3 |
| C-H | [C]#CCC(O)C(O)CC(=C)C + hydrogen atom, [H] | 557.8 |
| C-H | C#C[CH]C(O)C(O)CC(=C)C + hydrogen atom, [H] | 376.3 |
| C-H | C#CC[C](O)C(O)CC(=C)C + hydrogen atom, [H] | 395.7 |
| O-H | C#CCC([O])C(O)CC(=C)C + hydrogen atom, [H] | 453.5 |
| C-H | C#CCC(O)[C](O)CC(=C)C + hydrogen atom, [H] | 397.1 |
| O-H | C#CCC(O)C([O])CC(=C)C + hydrogen atom, [H] | 452.0 |
| C-H | C#CCC(O)C(O)[CH]C(=C)C + hydrogen atom, [H] | 373.4 |
| C-H | [CH]=C(C)CC(O)C(O)CC#C + hydrogen atom, [H] | 469.2 |
| C-H | C#CCC(O)C(O)CC([CH2])=C + hydrogen atom, [H] | 371.5 |

**NC(=O)c1cccc(OCCl)c1**

| bond | radicals formed | bond dissociation enthalpy (kJ/mol) |
| --- | --- | --- |
| C-N | amino radical, [NH2] + O=[C]c1cccc(OCCl)c1 | 411.9 |
| C-C | N[C]=O + ClCOc1c[c]ccc1 | 421.6 |
| C-O | NC(=O)c1c[c]ccc1 + [O]CCl | 420.1 |
| C-O | NC(=O)c1cccc([O])c1 + [CH2]Cl | 277.3 |
| C-Cl | [CH2]Oc1cccc(C(N)=O)c1 + chlorine atom, [Cl] | 345.8 |
| N-H | [NH]C(=O)c1cccc(OCCl)c1 + hydrogen atom, [H] | 463.6 |
| C-H | NC(=O)c1[c]ccc(OCCl)c1 + hydrogen atom, [H] | 468.7 |
| C-H | NC(=O)c1c[c]cc(OCCl)c1 + hydrogen atom, [H] | 473.3 |
| C-H | NC(=O)c1cc[c]c(OCCl)c1 + hydrogen atom, [H] | 475.2 |
| C-H | NC(=O)c1cccc(O[CH]Cl)c1 + hydrogen atom, [H] | 405.6 |
| C-H | NC(=O)c1[c]c(OCCl)ccc1 + hydrogen atom, [H] | 465.4 |

**N#CC(O)C(=O)OCC(F)(F)F**

| bond | radicals formed | bond dissociation enthalpy (kJ/mol) |
| --- | --- | --- |
| C-C | [C]#N + O=C([CH]O)OCC(F)(F)F | 405.2 |
| C-O | N#C[CH]C(=O)OCC(F)(F)F + hydroxyl radical, [OH] | 343.4 |
| C-C | N#C[CH]O + O=[C]OCC(F)(F)F | 324.9 |
| C-O | N#CC(O)[C]=O + [O]CC(F)(F)F | 422.9 |
| C-O | N#CC(O)C([O])=O + [CH2]C(F)(F)F | 383.3 |
| C-C | [CH2]OC(=O)C(O)C#N + F[C](F)F | 400.6 |
| C-F | N#CC(O)C(=O)OC[C](F)F + fluorine atom, [F] | 528.3 |
| C-H | N#C[C](O)C(=O)OCC(F)(F)F + hydrogen atom, [H] | 339.7 |
| O-H | N#CC([O])C(=O)OCC(F)(F)F + hydrogen atom, [H] | 470.1 |
| C-H | N#CC(O)C(=O)O[CH]C(F)(F)F + hydrogen atom, [H] | 425.6 |

**CCc1ccc2ccc(C(=O)OC)cc2n1**

| bond | radicals formed | bond dissociation enthalpy (kJ/mol) |
| --- | --- | --- |
| C-C | methyl radical, [CH3] + [CH2]c1ccc2ccc(C(=O)OC)cc2n1 | 328.9 |
| C-C | ethyl radical, [CH2]C + COC(=O)c1ccc2cc[c]nc2c1 | 411.2 |
| C-C | CCc1ccc2cc[c]cc2n1 + CO[C]=O | 450.5 |
| C-O | CCc1ccc2ccc([C]=O)cc2n1 + methoxy radical, C[O] | 420.3 |
| C-O | CCc1ccc2ccc(C([O])=O)cc2n1 + methyl radical, [CH3] | 367.1 |
| C-H | [CH2]Cc1ccc2ccc(C(=O)OC)cc2n1 + hydrogen atom, [H] | 425.5 |
| C-H | C[CH]c1ccc2ccc(C(=O)OC)cc2n1 + hydrogen atom, [H] | 363.2 |
| C-H | CCc1[c]cc2ccc(C(=O)OC)cc2n1 + hydrogen atom, [H] | 471.6 |
| C-H | CCc1c[c]c2ccc(C(=O)OC)cc2n1 + hydrogen atom, [H] | 470.2 |
| C-H | CCc1ccc2[c]cc(C(=O)OC)cc2n1 + hydrogen atom, [H] | 472.8 |
| C-H | CCc1ccc2c[c]c(C(=O)OC)cc2n1 + hydrogen atom, [H] | 478.9 |
| C-H | [CH2]OC(=O)c1ccc2ccc(CC)nc2c1 + hydrogen atom, [H] | 414.8 |
| C-H | CCc1ccc2ccc(C(=O)OC)[c]c2n1 + hydrogen atom, [H] | 484.6 |

**C#CC(=C)C=CS(C)(=O)=O**

| bond | radicals formed | bond dissociation enthalpy (kJ/mol) |
| --- | --- | --- |
| C-C | [C]#C + C=[C]C=CS(C)(=O)=O | 541.6 |
| C-C | C#C[C]=C + [CH]=CS(C)(=O)=O | 447.4 |
| C-S | [CH]=CC(=C)C#C + C[S](=O)=O | 345.7 |
| C-S | C#CC(=C)C=C[S](=O)=O + methyl radical, [CH3] | 301.4 |
| C-H | [C]#CC(=C)C=CS(C)(=O)=O + hydrogen atom, [H] | 553.4 |
| C-H | [CH]=C(C#C)C=CS(C)(=O)=O + hydrogen atom, [H] | 477.1 |
| C-H | C#CC(=C)[C]=CS(C)(=O)=O + hydrogen atom, [H] | 442.0 |
| C-H | C#CC(=C)C=[C]S(C)(=O)=O + hydrogen atom, [H] | 473.4 |
| C-H | C#CC(=C)C=CS([CH2])(=O)=O + hydrogen atom, [H] | 435.3 |

**C#CCC(N)(C#N)CCOC**

| bond | radicals formed | bond dissociation enthalpy (kJ/mol) |
| --- | --- | --- |
| C-C | [C]#C + [CH2]C(N)(C#N)CCOC | 529.2 |
| C-C | C#C[CH2] + COCC[C](N)C#N | 258.8 |
| C-N | C#CC[C](C#N)CCOC + amino radical, [NH2] | 334.9 |
| C-C | C#CC[C](N)CCOC + [C]#N | 465.2 |
| C-C | C#CC[C](N)C#N + [CH2]COC | 320.4 |
| C-C | C#CCC([CH2])(N)C#N + [CH2]OC | 375.6 |
| C-O | C#CCC(N)(C#N)C[CH2] + methoxy radical, C[O] | 363.0 |
| C-O | C#CCC(N)(C#N)CC[O] + methyl radical, [CH3] | 356.1 |
| C-H | [C]#CCC(N)(C#N)CCOC + hydrogen atom, [H] | 559.0 |
| C-H | C#C[CH]C(N)(C#N)CCOC + hydrogen atom, [H] | 384.6 |
| N-H | C#CCC([NH])(C#N)CCOC + hydrogen atom, [H] | 437.2 |
| C-H | C#CCC(N)(C#N)[CH]COC + hydrogen atom, [H] | 426.0 |
| C-H | C#CCC(N)(C#N)C[CH]OC + hydrogen atom, [H] | 398.5 |
| C-H | C#CCC(N)(C#N)CCO[CH2] + hydrogen atom, [H] | 406.6 |

**N#CCC(O)CO**

| bond | radicals formed | bond dissociation enthalpy (kJ/mol) |
| --- | --- | --- |
| C-C | [C]#N + [CH2]C(O)CO | 508.6 |
| C-C | [CH2]C#N + O[CH]CO | 335.6 |
| C-O | N#CC[CH]CO + hydroxyl radical, [OH] | 413.0 |
| C-C | N#CC[CH]O + [CH2]O | 362.8 |
| C-O | [CH2]C(O)CC#N + hydroxyl radical, [OH] | 404.6 |
| C-H | N#C[CH]C(O)CO + hydrogen atom, [H] | 399.4 |
| C-H | N#CC[C](O)CO + hydrogen atom, [H] | 400.6 |
| O-H | N#CCC([O])CO + hydrogen atom, [H] | 452.8 |
| C-H | N#CCC(O)[CH]O + hydrogen atom, [H] | 403.2 |
| O-H | N#CCC(O)C[O] + hydrogen atom, [H] | 446.7 |